Calculated conformers of Nc1ccc([C@@H]2C[C@H]2c2ccc(Cl)cc2)cc1 (isolated molecules, atoms numbered as in the SMILES, hydrogens last, from a machine-learned potential, ±0.1 kcal/mol)

conformer  shape                                                    relative energy (kcal/mol)
1          H18-N1-C2-C3 -27°; C4-C5-C6-C7 -46°; C7-C8-C9-C10 -146°  0.00
2          H18-N1-C2-C3 27°; C4-C5-C6-C7 -151°; C7-C8-C9-C10 -47°   0.44
3          H18-N1-C2-C3 27°; C4-C5-C6-C7 127°; C7-C8-C9-C10 123°    1.02
4          H18-N1-C2-C3 -155°; C4-C5-C6-C7 -40°; C7-C8-C9-C10 -46°  1.12